Deprotonation enthalpies (computed, gas phase, 298.15 K, machine-learned potential, ±3 kJ/mol):

Nc1cc(NC(=O)CCCl)c(NO)nc1NO:

ion formed: atom | deprotonation enthalpy (kJ/mol)
Nc1cc([N-]C(=O)CCCl)c(NO)nc1NO: N | 1387
Nc1cc(NC(=O)CCCl)c(NO)nc1[N-]O: N | 1400
Nc1cc(NC(=O)CCCl)c([N-]O)nc1NO: N | 1410
Nc1cc(NC(=O)CCCl)c(NO)nc1N[O-]: O | 1430
[NH-]c1cc(NC(=O)CCCl)c(NO)nc1NO: N | 1435

Nc1cc(NS(=O)(=O)c2nn[nH]n2)c(F)nc1C(F)F:

Nc1cc(NS(=O)(=O)c2nn[n-]n2)c(F)nc1C(F)F: N | 1278
Nc1cc([N-]S(=O)(=O)c2nn[nH]n2)c(F)nc1C(F)F: N | 1332
[NH-]c1cc(NS(=O)(=O)c2nn[nH]n2)c(F)nc1C(F)F: N | 1443

Nc1cc(O)ccc1C(Br)C=O:

Nc1cc(O)ccc1[C-](Br)C=O: C | 1420

Nc1cc(O)ncn1:

Nc1cc([O-])ncn1: O | 1431
[NH-]c1cc(O)ncn1: N | 1477

Nc1cc(OC=Nc2ccccc2)c(S)c(OCB(O)O)c1F:

Nc1cc(OC=Nc2ccccc2)c([S-])c(OCB(O)O)c1F: S | 1348
[NH-]c1cc(OC=Nc2ccccc2)c(S)c(OCB(O)O)c1F: N | 1448
Nc1cc(OC=Nc2ccccc2)c(S)c(OCB([O-])O)c1F: O | 1464

Nc1cc(S(=O)(=O)c2cc(Br)cc(C(F)(F)F)c2Cl)on1:

[NH-]c1cc(S(=O)(=O)c2cc(Br)cc(C(F)(F)F)c2Cl)on1: N | 1445